# Reaction enthalpies from bond strengths, calculated (isolated molecules, 298.15 K, bond dissociation enthalpies in kcal/mol, ±0.5 kcal/mol)

CC(=O)CNC(=O)O + Cl -> CC(=O)Cl + CNC(=O)O
Broken: C-C in CC(=O)CNC(=O)O 78.6, Cl-H in Cl 103.0
Formed: C-Cl in CC(=O)Cl 84.2, C-H in CNC(=O)O 94.4
ΔH = 181.6 - 178.6 = 3.0 kcal/mol